Isomers, computed (gas phase, 298.15 K):

**C18H21N3O2 (±1.4 kJ/mol)**

isomer                                 ΔH relative to the lowest isomer listed (kJ/mol)
CC(C)(O)Cc1cnc(NC/C=N\c2ccccc2)cc1C=O  16.8
CC(C)(O)Cc1cnc(NC/C=N/c2ccccc2)cc1C=O  0.0

**C14H18FNO (±3 kJ/mol)**

isomer                                ΔH relative to the lowest isomer listed (kJ/mol)
C=C[C@@H](OC/C=C/N(C)C)c1ccc(F)cc1    282.0
C=C[C@@H](OC/C=C/c1ccc(F)cc1)N(C)C    278.1
CN(Cc1ccc(F)cc1)C(=O)CC1CCC1          143.7
CC(=O)N[C@H]1CC[C@H](c2ccc(F)cc2)CC1  0.0

**C14H15FO (±1.1 kJ/mol)**

isomer                             ΔH relative to the lowest isomer listed (kJ/mol)
O=C[C@@H](/C=C\c1ccc(F)cc1)C1CCC1  5.1
O=C[C@@H](/C=C/c1ccc(F)cc1)C1CCC1  0.0